Calculated conformers of CSCC(=O)NCc1ccccc1 (gas phase, atoms numbered as in the SMILES, hydrogens last, ±0.1 kcal/mol)

conformer: shape | ΔE (kcal/mol)
1: C1-S2-C3-C4 -63°; S2-C3-C4-O5 147°; C3-C4-N6-C7 172°; C4-N6-C7-C8 -87°; N6-C7-C8-C9 -98° | 0.00
2: C1-S2-C3-C4 -70°; S2-C3-C4-O5 159°; C3-C4-N6-C7 -173°; C4-N6-C7-C8 93°; N6-C7-C8-C9 -71° | 0.92
3: C1-S2-C3-C4 68°; S2-C3-C4-O5 -157°; C3-C4-N6-C7 174°; C4-N6-C7-C8 -91°; N6-C7-C8-C9 -100° | 0.97
4: C1-S2-C3-C4 67°; S2-C3-C4-O5 -153°; C3-C4-N6-C7 180°; C4-N6-C7-C8 -168°; N6-C7-C8-C9 -105° | 1.67